Calculated acidities (isolated molecules, 298.15 K, ±0.4 kcal/mol)

Cc1cc(C(N)=O)[nH]n1

| ion formed | atom | deprotonation enthalpy (kcal/mol) |
| --- | --- | --- |
| Cc1cc(C(N)=O)[n-]n1 | N | 341.8 |

Cc1cc(O)[nH]n1

| ion formed | atom | deprotonation enthalpy (kcal/mol) |
| --- | --- | --- |
| Cc1cc([O-])[nH]n1 | O | 340.4 |

Cc1cc([SiH3])n[nH]1

| ion formed | atom | deprotonation enthalpy (kcal/mol) |
| --- | --- | --- |
| Cc1cc([SiH3])n[n-]1 | N | 348.0 |

Cc1ccc(-c2cc(C=O)[nH]n2)cc1

| ion formed | atom | deprotonation enthalpy (kcal/mol) |
| --- | --- | --- |
| Cc1ccc(-c2cc(C=O)[n-]n2)cc1 | N | 334.8 |

Cc1ccc(-c2ccn[nH]2)cc1

| ion formed | atom | deprotonation enthalpy (kcal/mol) |
| --- | --- | --- |
| Cc1ccc(-c2ccn[n-]2)cc1 | N | 347.3 |

ClCc1cc[nH]n1

| ion formed | atom | deprotonation enthalpy (kcal/mol) |
| --- | --- | --- |
| ClCc1cc[n-]n1 | N | 346.4 |

ClCc1ccn[nH]1

| ion formed | atom | deprotonation enthalpy (kcal/mol) |
| --- | --- | --- |
| ClCc1ccn[n-]1 | N | 345.3 |

Clc1cc(Oc2ccccc2)n[nH]1

| ion formed | atom | deprotonation enthalpy (kcal/mol) |
| --- | --- | --- |
| Clc1cc(Oc2ccccc2)n[n-]1 | N | 335.3 |

Clc1cc[nH]n1

| ion formed | atom | deprotonation enthalpy (kcal/mol) |
| --- | --- | --- |
| Clc1cc[n-]n1 | N | 344.8 |